Deprotonation enthalpy by substituent, computed (gas phase, 298.15 K, ±1.9 kJ/mol)

substituent: molecule; product; deprotonation enthalpy (kJ/mol)
carboxymethyl: O=C(O)CC(CB(O)O)C(=O)O; O=C(O)C[C-](CB(O)O)C(=O)O; 1435
chloro: O=C(O)C(Cl)CB(O)O; O=C(O)[C-](Cl)CB(O)O; 1447
hydroxymethyl: O=C(O)C(CO)CB(O)O; O=C(O)[C-](CO)CB(O)O; 1454
isopropenyl: C=C(C)C(CB(O)O)C(=O)O; C=C(C)[C-](CB(O)O)C(=O)O; 1474
allyl: C=CCC(CB(O)O)C(=O)O; C=CC[C-](CB(O)O)C(=O)O; 1485
H: O=C(O)CCB(O)O; O=C(O)[CH-]CB(O)O; 1487
acetoxy: CC(=O)OC(CB(O)O)C(=O)O; CC(=O)O[C-](CB(O)O)C(=O)O; 1502